## Computed electron affinities of radicals (isolated molecules, 298.15 K, machine-learned potential, ±0.5 kcal/mol)

radical         anion            electron affinity (kcal/mol)
[C]#Cc1ccccc1S  [C-]#Cc1ccccc1S  80.0
C#Cc1ccccc1[S]  C#Cc1ccccc1[S-]  58.6